## Computed reaction enthalpies from bond strengths (isolated molecules, 298.15 K, bond dissociation enthalpies in kJ/mol, ±2 kJ/mol)

CC(C)(C)COCOCC1CO1 + ClCl (chlorine) -> Cl (hydrogen chloride) + CC(C)(C)COCOCC1(Cl)CO1: ΔH -130 kJ/mol
  broken: H-C in CC(C)(C)COCOCC1CO1 430, Cl-Cl in ClCl (chlorine) 242
  formed: H-Cl in Cl (hydrogen chloride) 431, C-Cl in CC(C)(C)COCOCC1(Cl)CO1 371